Calculated electron affinities of radicals (gas phase, 298.15 K, ±0.02 eV)

| radical | anion | electron affinity (eV) |
| --- | --- | --- |
| CCCC(C)O[O] | CCCC(C)O[O-] | 1.263 |
| [O]C(=O)C1C=CC1 | O=C([O-])C1C=CC1 | 3.417 |
| O=C(O)[C]1C=CC1 | O=C(O)[C-]1C=CC1 | 1.541 |
| CCc1ccnc([NH])n1 | CCc1ccnc([NH-])n1 | 2.400 |
| [O]C(=O)CCBr | O=C([O-])CCBr | 3.812 |
| COP(=O)(C=C[O])OC | COP(=O)(C=C[O-])OC | 3.032 |
| [C]#CC(Cl)CCC=O | [C-]#CC(Cl)CCC=O | 3.618 |
| C#CC(Cl)C[CH]C=O | C#CC(Cl)C[CH-]C=O | 2.276 |
| [C]#CC(C)(C)CCO | [C-]#CC(C)(C)CCO | 3.382 |
| C#CC(C)(C)CC[O] | C#CC(C)(C)CC[O-] | 2.063 |